Computed positions (Å), a molecule relaxed and distorted. Atoms in the order of the SMILES, hydrogens last

C[C@@H](O)[C@@H](O)[N+](=O)[O-]

0.188 eV higher:
Positions:
C1 -0.405 0.924 1.254
C2 -0.646 -0.314 0.457
O3 -1.646 -0.214 -0.479
C4 0.640 -0.845 -0.259
O5 0.333 -1.813 -1.181
N6 1.244 0.354 -0.943
O7 0.640 0.839 -1.918
O8 2.298 0.780 -0.513
H9 -0.120 1.769 0.669
H10 -1.321 1.135 1.792
H11 0.397 0.771 1.988
H12 -0.944 -1.175 1.139
H13 -1.441 0.529 -1.010
H14 1.406 -1.177 0.422
H15 -0.517 -1.604 -1.518

Relaxed:
Positions:
C1 -0.406 0.909 1.291
C2 -0.622 -0.341 0.465
O3 -1.660 -0.194 -0.489
C4 0.641 -0.838 -0.249
O5 0.362 -1.815 -1.165
N6 1.269 0.368 -0.945
O7 0.656 0.831 -1.900
O8 2.291 0.828 -0.471
H9 -0.142 1.758 0.661
H10 -1.322 1.148 1.825
H11 0.395 0.762 2.015
H12 -0.936 -1.166 1.103
H13 -1.423 0.539 -1.069
H14 1.410 -1.173 0.441
H15 -0.516 -1.619 -1.517